# Conformers, computed (isolated molecules, atoms numbered as in the SMILES, hydrogens last, ±0.1 kcal/mol)

## C#CCO/C=C/Br

conformer	shape	energy above the lowest (kcal/mol)
1	C2-C3-O4-C5 -73°; C3-O4-C5-C6 4°	0.00
2	C2-C3-O4-C5 -180°; C3-O4-C5-C6 0°	0.50
3	C2-C3-O4-C5 -65°; C3-O4-C5-C6 -172°	1.49
4	C2-C3-O4-C5 -175°; C3-O4-C5-C6 -157°	2.55

12
C#CCO/C=C/Br conformer 1, 0.00 kcal/mol
C -1.339 1.842 -1.006
C -1.233 0.924 -0.234
C -1.116 -0.191 0.708
O 0.097 -0.174 1.445
C 1.223 -0.504 0.767
C 1.321 -0.776 -0.534
Br 2.990 -1.244 -1.267
H -1.427 2.654 -1.684
H -1.212 -1.142 0.178
H -1.904 -0.128 1.453
H 2.080 -0.530 1.423
H 0.520 -0.731 -1.251

12
C#CCO/C=C/Br conformer 2, 0.50 kcal/mol
C -2.213 0.139 2.413
C -1.501 0.144 1.443
C -0.666 0.164 0.250
O 0.612 -0.363 0.580
C 1.499 -0.404 -0.439
C 1.290 -0.005 -1.695
Br 2.670 -0.148 -2.966
H -2.834 0.130 3.274
H -1.121 -0.441 -0.539
H -0.559 1.187 -0.118
H 2.446 -0.814 -0.120
H 0.376 0.411 -2.082

12
C#CCO/C=C/Br conformer 3, 1.49 kcal/mol
C -1.846 -0.757 1.872
C -1.424 -0.849 0.748
C -0.902 -0.940 -0.616
O 0.491 -0.669 -0.691
C 0.829 0.608 -0.367
C 2.071 1.042 -0.556
Br 2.558 2.792 -0.083
H -2.214 -0.681 2.865
H -1.453 -0.260 -1.270
H -1.021 -1.951 -0.996
H 0.052 1.230 0.062
H 2.859 0.435 -0.969

12
C#CCO/C=C/Br conformer 4, 2.55 kcal/mol
C -2.990 -0.935 -1.076
C -1.953 -0.830 -0.474
C -0.709 -0.720 0.275
O 0.109 0.276 -0.331
C 1.337 0.375 0.245
C 2.039 1.499 0.148
Br 3.782 1.606 0.837
H -3.901 -1.023 -1.613
H -0.186 -1.680 0.271
H -0.921 -0.447 1.312
H 1.719 -0.509 0.745
H 1.675 2.388 -0.340

## C#CCO/C=C\Br

conformer	shape	energy above the lowest (kcal/mol)
1	C2-C3-O4-C5 63°; C3-O4-C5-C6 167°	0.00
2	C2-C3-O4-C5 174°; C3-O4-C5-C6 169°	1.31
3	C2-C3-O4-C5 -61°; C3-O4-C5-C6 -24°	2.85
4	C2-C3-O4-C5 179°; C3-O4-C5-C6 2°	3.04

12
C#CCO/C=C\Br conformer 1, 0.00 kcal/mol
C -0.816 2.616 0.351
C 0.059 1.809 0.166
C 1.112 0.821 -0.071
O 0.774 -0.477 0.400
C -0.299 -1.033 -0.210
C -0.611 -2.319 -0.082
Br 0.415 -3.514 0.933
H -1.582 3.331 0.526
H 2.012 1.098 0.471
H 1.350 0.781 -1.136
H -0.930 -0.376 -0.796
H -1.485 -2.736 -0.550

12
C#CCO/C=C\Br conformer 2, 1.31 kcal/mol
C -1.254 2.214 -2.016
C -0.864 1.184 -1.531
C -0.407 -0.083 -0.976
O 0.125 0.145 0.325
C 0.455 -0.993 0.975
C 1.152 -1.004 2.108
Br 1.789 0.558 2.919
H -1.595 3.127 -2.436
H -1.244 -0.784 -0.918
H 0.362 -0.515 -1.620
H 0.108 -1.926 0.547
H 1.373 -1.923 2.623

12
C#CCO/C=C\Br conformer 3, 2.85 kcal/mol
C -1.868 -1.077 -1.182
C -1.397 -0.115 -0.632
C -0.833 1.059 0.032
O 0.527 1.291 -0.336
C 1.469 0.360 -0.076
C 1.558 -0.634 0.810
Br 0.350 -1.139 2.160
H -2.282 -1.928 -1.662
H -0.937 0.969 1.111
H -1.354 1.954 -0.297
H 2.321 0.500 -0.728
H 2.446 -1.241 0.801

12
C#CCO/C=C\Br conformer 4, 3.04 kcal/mol
C 0.947 -1.682 2.630
C 0.633 -0.921 1.752
C 0.260 0.019 0.703
O -0.144 -0.744 -0.435
C -0.564 -0.105 -1.541
C -0.687 1.178 -1.891
Br -0.297 2.752 -0.930
H 1.224 -2.363 3.396
H 1.108 0.654 0.448
H -0.560 0.654 1.037
H -0.856 -0.831 -2.289
H -1.064 1.388 -2.878

## C#CCO/C=C/C(=O)OC

conformer	shape	energy above the lowest (kcal/mol)
1	C2-C3-O4-C5 -73°; C3-O4-C5-C6 2°; C5-C6-C7-O8 -1°; C6-C7-O9-C10 -180°	0.00
2	C2-C3-O4-C5 -180°; C3-O4-C5-C6 0°; C5-C6-C7-O8 0°; C6-C7-O9-C10 180°	0.35
3	C2-C3-O4-C5 73°; C3-O4-C5-C6 -2°; C5-C6-C7-O8 -179°; C6-C7-O9-C10 -180°	0.63
4	C2-C3-O4-C5 -67°; C3-O4-C5-C6 179°; C5-C6-C7-O8 0°; C6-C7-O9-C10 -180°	1.36

18
C#CCO/C=C/C(=O)OC conformer 1, 0.00 kcal/mol
C 3.100 0.809 -1.535
C 2.046 1.384 -1.620
C 0.772 2.091 -1.742
O 0.239 2.494 -0.485
C -0.270 1.525 0.293
C -0.314 0.210 0.046
C -0.955 -0.652 1.046
O -1.444 -0.294 2.091
O -0.935 -1.939 0.647
C -1.550 -2.848 1.563
H 4.029 0.302 -1.454
H 0.042 1.472 -2.268
H 0.912 3.013 -2.299
H -0.685 1.925 1.207
H 0.108 -0.257 -0.829
H -1.474 -3.824 1.098
H -1.030 -2.835 2.517
H -2.591 -2.577 1.723

18
C#CCO/C=C/C(=O)OC conformer 2, 0.35 kcal/mol
C 4.028 1.928 2.348
C 3.079 1.534 1.722
C 1.938 1.080 0.940
O 1.325 -0.010 1.622
C 0.255 -0.542 1.018
C -0.303 -0.169 -0.143
C -1.482 -0.912 -0.604
O -2.008 -1.839 -0.036
O -1.925 -0.420 -1.778
C -3.076 -1.093 -2.297
H 4.863 2.270 2.908
H 1.214 1.890 0.820
H 2.261 0.756 -0.051
H -0.160 -1.362 1.586
H 0.058 0.638 -0.759
H -3.314 -0.586 -3.225
H -2.852 -2.141 -2.477
H -3.903 -1.023 -1.596

18
C#CCO/C=C/C(=O)OC conformer 3, 0.63 kcal/mol
C -3.624 -0.730 0.446
C -2.750 -1.346 -0.107
C -1.695 -2.104 -0.779
O -0.890 -1.297 -1.631
C -0.029 -0.453 -1.036
C 0.143 -0.257 0.279
C 1.145 0.683 0.792
O 1.341 0.878 1.968
O 1.833 1.316 -0.180
C 2.818 2.234 0.301
H -4.390 -0.180 0.934
H -2.135 -2.852 -1.432
H -1.064 -2.608 -0.044
H 0.554 0.085 -1.768
H -0.442 -0.753 1.036
H 3.256 2.679 -0.585
H 2.356 2.994 0.925
H 3.573 1.710 0.881

18
C#CCO/C=C/C(=O)OC conformer 4, 1.36 kcal/mol
C -1.547 -2.357 2.949
C -0.867 -2.658 2.002
C -0.047 -3.002 0.841
O 0.845 -1.952 0.475
C 0.241 -0.845 0.003
C 0.938 0.231 -0.371
C 0.207 1.391 -0.888
O -0.992 1.478 -1.020
O 1.055 2.386 -1.211
C 0.418 3.560 -1.720
H -2.142 -2.090 3.786
H -0.687 -3.257 -0.006
H 0.587 -3.855 1.064
H -0.842 -0.856 -0.062
H 2.014 0.270 -0.302
H 1.223 4.246 -1.960
H -0.162 3.322 -2.608
H -0.241 3.988 -0.970

## C#CCO/C=C\C(=O)OC

conformer	shape	energy above the lowest (kcal/mol)
1	C2-C3-O4-C5 -64°; C3-O4-C5-C6 -177°; C5-C6-C7-O8 1°; C6-C7-O9-C10 -180°	0.00
2	C2-C3-O4-C5 -65°; C3-O4-C5-C6 -178°; C5-C6-C7-O8 -179°; C6-C7-O9-C10 180°	0.34
3	C2-C3-O4-C5 67°; C3-O4-C5-C6 -180°; C5-C6-C7-O8 -179°; C6-C7-O9-C10 180°	0.35
4	C2-C3-O4-C5 -57°; C3-O4-C5-C6 -17°; C5-C6-C7-O8 -27°; C6-C7-O9-C10 178°	0.36
5	C2-C3-O4-C5 180°; C3-O4-C5-C6 0°; C5-C6-C7-O8 0°; C6-C7-O9-C10 -180°	1.60

18
C#CCO/C=C\C(=O)OC conformer 1, 0.00 kcal/mol
C 3.217 2.336 1.575
C 2.248 2.462 0.871
C 1.077 2.586 0.004
O 0.265 1.414 0.004
C 0.865 0.320 -0.489
C 0.261 -0.868 -0.626
C -1.134 -1.141 -0.265
O -1.937 -0.356 0.175
O -1.426 -2.441 -0.500
C -2.770 -2.801 -0.180
H 4.064 2.230 2.206
H 1.390 2.820 -1.016
H 0.427 3.382 0.356
H 1.906 0.435 -0.773
H 0.843 -1.682 -1.029
H -2.972 -2.620 0.873
H -2.853 -3.856 -0.411
H -3.471 -2.221 -0.776

18
C#CCO/C=C\C(=O)OC conformer 2, 0.34 kcal/mol
C -1.125 -0.352 -3.861
C -0.179 -0.268 -3.120
C 0.961 -0.150 -2.212
O 0.570 -0.072 -0.844
C -0.133 1.032 -0.533
C -0.581 1.338 0.692
C -0.430 0.581 1.940
O -0.900 0.950 2.992
O 0.276 -0.552 1.809
C 0.425 -1.289 3.025
H -1.960 -0.434 -4.512
H 1.561 0.722 -2.478
H 1.590 -1.033 -2.280
H -0.343 1.703 -1.359
H -1.133 2.258 0.795
H -0.548 -1.577 3.416
H 0.942 -0.692 3.771
H 1.007 -2.165 2.762

18
C#CCO/C=C\C(=O)OC conformer 3, 0.35 kcal/mol
C 1.611 3.590 0.698
C 0.578 3.029 0.435
C -0.669 2.328 0.131
O -0.488 0.920 0.006
C -0.149 0.303 1.152
C 0.074 -1.012 1.278
C 0.022 -2.055 0.246
O 0.220 -3.224 0.484
O -0.262 -1.592 -0.981
C -0.303 -2.605 -1.989
H 2.523 4.086 0.918
H -1.061 2.654 -0.828
H -1.415 2.541 0.899
H -0.058 0.944 2.021
H 0.324 -1.375 2.262
H -0.544 -2.086 -2.910
H 0.660 -3.102 -2.068
H -1.064 -3.345 -1.754

18
C#CCO/C=C\C(=O)OC conformer 4, 0.36 kcal/mol
C -0.776 1.099 2.303
C 0.035 1.497 1.506
C 1.023 1.972 0.540
O 0.414 2.444 -0.668
C -0.392 1.650 -1.387
C -0.597 0.322 -1.404
C 0.118 -0.757 -0.713
O 1.272 -0.757 -0.347
O -0.682 -1.831 -0.585
C -0.058 -2.959 0.034
H -1.491 0.753 3.007
H 1.737 1.184 0.321
H 1.537 2.845 0.934
H -0.985 2.260 -2.055
H -1.406 -0.004 -2.040
H -0.811 -3.738 0.042
H 0.814 -3.270 -0.534
H 0.248 -2.710 1.047

## C#CCO/C=C\C(C)(C)C

conformer	shape	energy above the lowest (kcal/mol)
1	C2-C3-O4-C5 68°; C3-O4-C5-C6 -176°; C5-C6-C7-C8 -180°	0.00
2	C2-C3-O4-C5 -68°; C3-O4-C5-C6 -173°; C5-C6-C7-C8 180°	0.04
3	C2-C3-O4-C5 70°; C3-O4-C5-C6 -160°; C5-C6-C7-C8 18°	0.79
4	C2-C3-O4-C5 -178°; C3-O4-C5-C6 -171°; C5-C6-C7-C8 59°	0.81
5	C2-C3-O4-C5 69°; C3-O4-C5-C6 -155°; C5-C6-C7-C8 6°	0.83

## C#CCO/C=C\C(F)F

conformer	shape	energy above the lowest (kcal/mol)
1	C2-C3-O4-C5 66°; C3-O4-C5-C6 178°; C5-C6-C7-F8 123°	0.00
2	C2-C3-O4-C5 -68°; C3-O4-C5-C6 172°; C5-C6-C7-F8 114°	0.01
3	C2-C3-O4-C5 -68°; C3-O4-C5-C6 168°; C5-C6-C7-F8 115°	0.02
4	C2-C3-O4-C5 -63°; C3-O4-C5-C6 -171°; C5-C6-C7-F8 123°	0.03

15
C#CCO/C=C\C(F)F conformer 1, 0.00 kcal/mol
C -2.104 1.679 -2.027
C -1.068 1.067 -1.967
C 0.176 0.304 -1.877
O 0.615 0.129 -0.535
C -0.206 -0.637 0.229
C 0.075 -0.927 1.498
C 1.291 -0.437 2.188
F 0.948 0.260 3.309
F 2.049 -1.489 2.615
H -3.013 2.226 -2.078
H 0.982 0.832 -2.379
H 0.051 -0.669 -2.357
H -1.108 -0.994 -0.252
H -0.606 -1.543 2.064
H 1.917 0.201 1.570

15
C#CCO/C=C\C(F)F conformer 2, 0.01 kcal/mol
C -2.095 0.284 2.517
C -1.576 0.893 1.617
C -0.923 1.615 0.525
O -0.285 0.743 -0.400
C 0.790 0.083 0.103
C 1.407 -0.882 -0.575
C 0.956 -1.347 -1.907
F 1.884 -1.040 -2.860
F 0.844 -2.706 -1.913
H -2.559 -0.254 3.305
H -1.656 2.168 -0.055
H -0.197 2.324 0.928
H 1.126 0.398 1.084
H 2.280 -1.355 -0.150
H 0.004 -0.925 -2.216

15
C#CCO/C=C\C(F)F conformer 3, 0.02 kcal/mol
C -1.170 0.632 -2.955
C -0.660 -0.236 -2.294
C -0.033 -1.270 -1.472
O -0.009 -0.924 -0.092
C 0.805 0.120 0.207
C 0.776 0.724 1.393
C -0.176 0.351 2.465
F 0.492 -0.149 3.545
F -0.834 1.459 2.909
H -1.627 1.393 -3.537
H -0.598 -2.196 -1.531
H 0.983 -1.463 -1.824
H 1.497 0.421 -0.571
H 1.472 1.522 1.599
H -0.915 -0.383 2.156

15
C#CCO/C=C\C(F)F conformer 4, 0.03 kcal/mol
C -0.443 -0.885 3.277
C -0.130 -1.249 2.172
C 0.231 -1.682 0.822
O 0.518 -0.593 -0.049
C -0.531 0.237 -0.281
C -0.484 1.194 -1.205
C 0.696 1.425 -2.071
F 0.336 1.342 -3.385
F 1.175 2.689 -1.891
H -0.710 -0.566 4.253
H -0.568 -2.295 0.401
H 1.140 -2.276 0.849
H -1.403 0.090 0.346
H -1.336 1.842 -1.340
H 1.509 0.726 -1.898